## Conformers (computed, gas phase, atoms numbered as in the SMILES, hydrogens last, ±0.4 kJ/mol)

### CC(=O)N[C@@H]1CC[C@@H](C(=O)O)[C@H](S(C)(=O)=O)C1

conformer: shape | energy above the lowest (kJ/mol)
- 1: C1-C2-N4-C5 178°; C2-N4-C5-C6 -78°; C7-C8-C9-O10 94°; C8-C9-O11-H28 178°; C8-C12-S13-C14 109°; N4 on C5 equatorial; C9 on C8 equatorial; S13 on C12 equatorial | 0.0
- 2: C1-C2-N4-C5 -179°; C2-N4-C5-C6 -163°; C7-C8-C9-O10 74°; C8-C9-O11-H28 179°; C8-C12-S13-C14 161°; N4 on C5 equatorial; C9 on C8 equatorial; S13 on C12 equatorial | 1.9
- 3: C1-C2-N4-C5 177°; C2-N4-C5-C6 -78°; C7-C8-C9-O10 79°; C8-C9-O11-H28 178°; C8-C12-S13-C14 152°; N4 on C5 equatorial; C9 on C8 equatorial; S13 on C12 equatorial | 4.8
- 4: C1-C2-N4-C5 -178°; C2-N4-C5-C6 -164°; C7-C8-C9-O10 -97°; C8-C9-O11-H28 -180°; C8-C12-S13-C14 168°; N4 on C5 equatorial; C9 on C8 equatorial; S13 on C12 equatorial | 6.2
- 5: C1-C2-N4-C5 178°; C2-N4-C5-C6 64°; C7-C8-C9-O10 53°; C8-C9-O11-H28 -177°; C8-C12-S13-C14 -56°; N4 on C5 equatorial; C9 on C8 equatorial; S13 on C12 equatorial | 9.4

### CC(=O)N[C@@H]1CC[C@H](C(=O)O)[C@@H](S(C)(=O)=O)C1

- 1: C1-C2-N4-C5 175°; C2-N4-C5-C6 -80°; C7-C8-C9-O10 -78°; C8-C9-O11-H28 -178°; C8-C12-S13-C14 -160°; N4 on C5 axial; C9 on C8 equatorial; S13 on C12 equatorial | 0.0
- 2: C1-C2-N4-C5 179°; C2-N4-C5-C6 -74°; C7-C8-C9-O10 -123°; C8-C9-O11-H28 180°; C8-C12-S13-C14 -71°; N4 on C5 equatorial; C9 on C8 axial; S13 on C12 axial | 2.0
- 3: C1-C2-N4-C5 -175°; C2-N4-C5-C6 63°; C7-C8-C9-O10 26°; C8-C9-O11-H28 -178°; C8-C12-S13-C14 -159°; N4 on C5 equatorial; C9 on C8 axial; S13 on C12 axial | 2.1
- 4: C1-C2-N4-C5 -174°; C2-N4-C5-C6 -77°; C7-C8-C9-O10 -55°; C8-C9-O11-H28 178°; C8-C12-S13-C14 57°; N4 on C5 axial; C9 on C8 equatorial; S13 on C12 equatorial | 2.6
- 5: C1-C2-N4-C5 12°; C2-N4-C5-C6 -146°; C7-C8-C9-O10 -129°; C8-C9-O11-H28 178°; C8-C12-S13-C14 -158°; N4 on C5 equatorial; C9 on C8 axial; S13 on C12 axial | 3.4

### CC(=O)N[C@@H]1CC[C@H](C(=O)O)[C@H](S(C)(=O)=O)C1

- 1: C1-C2-N4-C5 -177°; C2-N4-C5-C6 -157°; C7-C8-C9-O10 -100°; C8-C9-O11-H28 -179°; C8-C12-S13-C14 -101°; N4 on C5 equatorial; C9 on C8 axial; S13 on C12 equatorial | 0.0
- 2: C1-C2-N4-C5 -176°; C2-N4-C5-C6 -162°; C7-C8-C9-O10 -54°; C8-C9-O11-H28 178°; C8-C12-S13-C14 173°; N4 on C5 equatorial; C9 on C8 axial; S13 on C12 equatorial | 1.7
- 3: C1-C2-N4-C5 -172°; C2-N4-C5-C6 -153°; C7-C8-C9-O10 -51°; C8-C9-O11-H28 176°; C8-C12-S13-C14 55°; N4 on C5 equatorial; C9 on C8 axial; S13 on C12 equatorial | 4.1
- 4: C1-C2-N4-C5 -176°; C2-N4-C5-C6 -152°; C7-C8-C9-O10 -51°; C8-C9-O11-H28 177°; C8-C12-S13-C14 55°; N4 on C5 equatorial; C9 on C8 axial; S13 on C12 equatorial | 5.0
- 5: C1-C2-N4-C5 174°; C2-N4-C5-C6 -88°; C7-C8-C9-O10 -58°; C8-C9-O11-H28 179°; C8-C12-S13-C14 172°; N4 on C5 equatorial; C9 on C8 axial; S13 on C12 equatorial | 6.2

### CC(=O)N[C@@H]1CC[C@@H](C2CC2)C[C@@H]1N

- 1: C1-C2-N4-C5 176°; C2-N4-C5-C6 -78°; C7-C8-C9-C10 -83°; C12-C13-N14-H33 67°; N4 on C5 equatorial; C9 on C8 equatorial; N14 on C13 axial | 0.0
- 2: C1-C2-N4-C5 179°; C2-N4-C5-C6 -83°; C7-C8-C9-C10 153°; C12-C13-N14-H33 69°; N4 on C5 equatorial; C9 on C8 equatorial; N14 on C13 axial | 7.4
- 3: C1-C2-N4-C5 173°; C2-N4-C5-C6 -104°; C7-C8-C9-C10 -153°; C12-C13-N14-H33 30°; N4 on C5 equatorial; C9 on C8 equatorial; N14 on C13 axial | 8.7
- 4: C1-C2-N4-C5 179°; C2-N4-C5-C6 -156°; C7-C8-C9-C10 80°; C12-C13-N14-H33 53°; N4 on C5 equatorial; C9 on C8 equatorial; N14 on C13 axial | 13.2

### CC(=O)N[C@@H]1CC[C@H](C2CC2)C[C@@H]1N

- 1: C1-C2-N4-C5 179°; C2-N4-C5-C6 -82°; C7-C8-C9-C10 163°; C12-C13-N14-H33 73°; N4 on C5 equatorial; C9 on C8 axial; N14 on C13 axial | 0.0
- 2: C1-C2-N4-C5 -13°; C2-N4-C5-C6 -94°; C7-C8-C9-C10 88°; C12-C13-N14-H33 146°; N4 on C5 equatorial; C9 on C8 axial; N14 on C13 axial | 13.7
- 3: C1-C2-N4-C5 -179°; C2-N4-C5-C6 -78°; C7-C8-C9-C10 153°; C12-C13-N14-H33 -44° | 13.8
- 4: C1-C2-N4-C5 179°; C2-N4-C5-C6 -156°; C7-C8-C9-C10 65°; C12-C13-N14-H33 -62°; N4 on C5 equatorial; C9 on C8 axial; N14 on C13 axial | 14.5
- 5: C1-C2-N4-C5 -174°; C2-N4-C5-C6 -72°; C7-C8-C9-C10 156°; C12-C13-N14-H33 54° | 18.2

### CC(=O)N[C@@H]1CC[C@H](C2CC2)C[C@H]1N

- 1: C1-C2-N4-C5 -179°; C2-N4-C5-C6 -157°; C7-C8-C9-C10 153°; C12-C13-N14-H33 -173°; N4 on C5 axial; C9 on C8 equatorial; N14 on C13 axial | 0.0
- 2: C1-C2-N4-C5 -179°; C2-N4-C5-C6 -156°; C7-C8-C9-C10 28°; C12-C13-N14-H33 -55°; N4 on C5 axial; C9 on C8 equatorial; N14 on C13 axial | 3.1
- 3: C1-C2-N4-C5 -176°; C2-N4-C5-C6 -80°; C7-C8-C9-C10 -43°; C12-C13-N14-H33 -179°; N4 on C5 axial; C9 on C8 equatorial; N14 on C13 axial | 8.7
- 4: C1-C2-N4-C5 15°; C2-N4-C5-C6 -77°; C7-C8-C9-C10 154°; C12-C13-N14-H33 -62°; N4 on C5 equatorial; C9 on C8 axial; N14 on C13 equatorial | 11.4
- 5: C1-C2-N4-C5 -179°; C2-N4-C5-C6 -79°; C7-C8-C9-C10 29°; C12-C13-N14-H33 53°; N4 on C5 axial; C9 on C8 equatorial; N14 on C13 axial | 11.7